## Electron affinities of radicals (calculated, gas phase, 298.15 K, ±0.02 eV)

radical           anion              electron affinity (eV)
[O]C(=O)CC(Cl)CO  O=C([O-])CC(Cl)CO  4.175
[O]CC(Cl)CC(=O)O  O=C(O)CC(Cl)C[O-]  2.610